**Conformers, calculated (isolated molecules, atoms numbered as in the SMILES, hydrogens last, ±0.4 kJ/mol)**

**NNc1ccc(NC(=O)[C@@H]2CCNC[C@@H]3CCC[C@@H]3C2)nc1**

conformer  shape                                                                                                                    relative energy (kJ/mol)
1          H23-N1-N2-C3 84°; N1-N2-C3-C4 157°; C5-C6-N7-C8 -8°; C6-N7-C8-O9 3°; N7-C8-C10-C11 73°; hydrogen bond N7-H···N13 2.03 Å  0.0
2          H23-N1-N2-C3 84°; N1-N2-C3-C4 158°; C5-C6-N7-C8 6°; C6-N7-C8-O9 -3°; N7-C8-C10-C11 -100°                                 7.5
3          H23-N1-N2-C3 34°; N1-N2-C3-C4 27°; C5-C6-N7-C8 -3°; C6-N7-C8-O9 1°; N7-C8-C10-C11 75°                                    11.0
4          H23-N1-N2-C3 33°; N1-N2-C3-C4 29°; C5-C6-N7-C8 -1°; C6-N7-C8-O9 -1°; N7-C8-C10-C11 143°                                  12.9
5          H23-N1-N2-C3 32°; N1-N2-C3-C4 30°; C5-C6-N7-C8 0°; C6-N7-C8-O9 0°; N7-C8-C10-C11 -35°                                    13.9

**NNc1ccc(NC(=O)[C@@H]2CCNC[C@@H]3CCC[C@H]3C2)nc1**

conformer  shape                                                                                     relative energy (kJ/mol)
1          H23-N1-N2-C3 90°; N1-N2-C3-C4 31°; C5-C6-N7-C8 10°; C6-N7-C8-O9 -5°; N7-C8-C10-C11 -88°   0.0
2          H23-N1-N2-C3 85°; N1-N2-C3-C4 -28°; C5-C6-N7-C8 -2°; C6-N7-C8-O9 3°; N7-C8-C10-C11 -128°  5.6
3          H23-N1-N2-C3 -150°; N1-N2-C3-C4 -159°; C5-C6-N7-C8 1°; C6-N7-C8-O9 1°; N7-C8-C10-C11 81°  7.9
4          H23-N1-N2-C3 90°; N1-N2-C3-C4 -158°; C5-C6-N7-C8 3°; C6-N7-C8-O9 -1°; N7-C8-C10-C11 48°   8.2
5          H23-N1-N2-C3 34°; N1-N2-C3-C4 -157°; C5-C6-N7-C8 0°; C6-N7-C8-O9 0°; N7-C8-C10-C11 55°    8.9

**NNc1ccc(NC(=O)[C@@H]2CCNC[C@H]3CCC[C@@H]3C2)nc1**

conformer  shape                                                                                                                      relative energy (kJ/mol)
1          H23-N1-N2-C3 -86°; N1-N2-C3-C4 29°; C5-C6-N7-C8 -15°; C6-N7-C8-O9 6°; N7-C8-C10-C11 76°; hydrogen bond N7-H···N13 2.12 Å   0.0
2          H23-N1-N2-C3 150°; N1-N2-C3-C4 159°; C5-C6-N7-C8 -12°; C6-N7-C8-O9 5°; N7-C8-C10-C11 77°; hydrogen bond N7-H···N13 2.17 Å  4.1
3          H23-N1-N2-C3 33°; N1-N2-C3-C4 27°; C5-C6-N7-C8 0°; C6-N7-C8-O9 -1°; N7-C8-C10-C11 61°                                      4.3
4          H23-N1-N2-C3 85°; N1-N2-C3-C4 157°; C5-C6-N7-C8 3°; C6-N7-C8-O9 -4°; N7-C8-C10-C11 -87°                                    6.6
5          H23-N1-N2-C3 -34°; N1-N2-C3-C4 158°; C5-C6-N7-C8 -1°; C6-N7-C8-O9 0°; N7-C8-C10-C11 109°                                   7.1

**NNc1ccc(O[C@@H]2N[C@@H]3[C@@H](S)[C@@H](S)CC[C@@H]([N+](=O)[O-])[C@@H]3S2)o1**

conformer  shape                                                                                           relative energy (kJ/mol)
1          H24-N1-N2-C3 33°; N1-N2-C3-C4 16°; C5-C6-O7-C8 -81°; C6-O7-C8-N9 -58°; C10-C11-S12-H33 -53°     0.0
2          H24-N1-N2-C3 32°; N1-N2-C3-C4 20°; C5-C6-O7-C8 -115°; C6-O7-C8-N9 -171°; C10-C11-S12-H33 -68°   2.7
3          H24-N1-N2-C3 -30°; N1-N2-C3-C4 114°; C5-C6-O7-C8 -3°; C6-O7-C8-N9 -171°; C10-C11-S12-H33 -153°  18.4
4          H24-N1-N2-C3 -85°; N1-N2-C3-C4 20°; C5-C6-O7-C8 23°; C6-O7-C8-N9 -81°; C10-C11-S12-H33 -171°    19.7
5          H24-N1-N2-C3 -85°; N1-N2-C3-C4 20°; C5-C6-O7-C8 -113°; C6-O7-C8-N9 -110°; C10-C11-S12-H33 -39°  21.7

**NNc1ccc(O[C@@H]2N[C@@H]3[C@@H](S)[C@@H](S)CC[C@H]([N+](=O)[O-])[C@@H]3S2)o1**

conformer  shape                                                                                                                             relative energy (kJ/mol)
1          H24-N1-N2-C3 86°; N1-N2-C3-C4 22°; C5-C6-O7-C8 -101°; C6-O7-C8-N9 47°; C10-C11-S12-H33 -43°; hydrogen bond N9-H···O19 2.23 Å      0.0
2          H24-N1-N2-C3 87°; N1-N2-C3-C4 113°; C5-C6-O7-C8 -5°; C6-O7-C8-N9 -170°; C10-C11-S12-H33 -43°; hydrogen bond N9-H···O19 2.15 Å     5.7
3          H24-N1-N2-C3 82°; N1-N2-C3-C4 -21°; C5-C6-O7-C8 116°; C6-O7-C8-N9 69°; C10-C11-S12-H33 -156°                                      10.1
4          H24-N1-N2-C3 -29°; N1-N2-C3-C4 114°; C5-C6-O7-C8 -1°; C6-O7-C8-N9 -172°; C10-C11-S12-H33 178°; hydrogen bond N9-H···O19 2.15 Å    13.4
5          H24-N1-N2-C3 -86°; N1-N2-C3-C4 -124°; C5-C6-O7-C8 -127°; C6-O7-C8-N9 -102°; C10-C11-S12-H33 64°; hydrogen bond N9-H···O20 2.14 Å  20.4

**NNc1ccc(OCc2cc3nocc3nn2)cc1[N+](=O)[O-]**

conformer  shape                                                                                                                       relative energy (kJ/mol)
1          H23-N1-N2-C3 -137°; N1-N2-C3-C4 16°; C5-C6-O7-C8 179°; C6-O7-C8-C9 -178°; O7-C8-C9-C10 1°; hydrogen bond N2-H···O22 1.88 Å  0.0
2          H23-N1-N2-C3 -137°; N1-N2-C3-C4 16°; C5-C6-O7-C8 178°; C6-O7-C8-C9 77°; O7-C8-C9-C10 8°; hydrogen bond N2-H···O21 1.88 Å    0.3
3          H23-N1-N2-C3 45°; N1-N2-C3-C4 15°; C5-C6-O7-C8 -179°; C6-O7-C8-C9 178°; O7-C8-C9-C10 0°; hydrogen bond N2-H···O22 1.90 Å    3.7
4          H23-N1-N2-C3 45°; N1-N2-C3-C4 15°; C5-C6-O7-C8 176°; C6-O7-C8-C9 77°; O7-C8-C9-C10 8°; hydrogen bond N2-H···O21 1.90 Å      3.9
5          H23-N1-N2-C3 74°; N1-N2-C3-C4 -14°; C5-C6-O7-C8 0°; C6-O7-C8-C9 76°; O7-C8-C9-C10 12°; hydrogen bond N2-H···O22 1.92 Å      7.9